# Conformers (calculated, isolated molecules, atoms numbered as in the SMILES, hydrogens last, ±0.004 eV)

## C[C@H]1c2ccccc2C[C@H](S)N[C@H]1NC(=O)c1nccnn1

conformer,shape,relative energy (eV)
1,C9-C10-S11-H34 -66°; N12-C13-N14-C15 -67°; C13-N14-C15-O16 -4°; N14-C15-C17-N18 -5°,0.000
2,C9-C10-S11-H34 82°; N12-C13-N14-C15 -68°; C13-N14-C15-O16 -3°; N14-C15-C17-N18 176°,0.001
3,C9-C10-S11-H34 171°; N12-C13-N14-C15 -63°; C13-N14-C15-O16 -2°; N14-C15-C17-N18 -180°,0.004
4,C9-C10-S11-H34 -56°; N12-C13-N14-C15 -138°; C13-N14-C15-O16 2°; N14-C15-C17-N18 -179°,0.122
5,C9-C10-S11-H34 -40°; N12-C13-N14-C15 -161°; C13-N14-C15-O16 -9°; N14-C15-C17-N18 175°,0.164

## C[C@H]1c2nc(N)ccc2[C@](C)(C(F)(F)F)[C@H]1NO

conformer,shape,relative energy (eV)
1,N4-C5-N6-H23 -155°; C9-C10-C12-F13 -172°; C10-C16-N17-O18 -167°; C16-N17-O18-H32 -129°,0.000
2,N4-C5-N6-H23 18°; C9-C10-C12-F13 -172°; C10-C16-N17-O18 -167°; C16-N17-O18-H32 -130°,0.004
3,N4-C5-N6-H23 18°; C9-C10-C12-F13 66°; C10-C16-N17-O18 -177°; C16-N17-O18-H32 123°,0.013
4,N4-C5-N6-H23 -19°; C9-C10-C12-F13 63°; C10-C16-N17-O18 53°; C16-N17-O18-H32 123°,0.018
5,N4-C5-N6-H23 18°; C9-C10-C12-F13 -178°; C10-C16-N17-O18 -60°; C16-N17-O18-H32 -122°,0.073

## C[C@H]1c2nc(N)ccc2[C@](C)(C(F)(F)F)[C@@H]1NO

conformer,shape,relative energy (eV)
1,N4-C5-N6-H23 -19°; C9-C10-C12-F13 178°; C10-C16-N17-O18 77°; C16-N17-O18-H32 -119°,0.000
2,N4-C5-N6-H23 18°; C9-C10-C12-F13 -60°; C10-C16-N17-O18 77°; C16-N17-O18-H32 -119°,0.005
3,N4-C5-N6-H23 -19°; C9-C10-C12-F13 178°; C10-C16-N17-O18 62°; C16-N17-O18-H32 123°,0.022
4,N4-C5-N6-H23 -155°; C9-C10-C12-F13 64°; C10-C16-N17-O18 -87°; C16-N17-O18-H32 116°,0.053
5,N4-C5-N6-H23 -155°; C9-C10-C12-F13 55°; C10-C16-N17-O18 172°; C16-N17-O18-H32 -127°,0.076

## C[C@H]1c2nc(N)ccc2[C@@](C)(C(F)(F)F)[C@@H]1NO

conformer,shape,relative energy (eV)
1,N4-C5-N6-H23 154°; C9-C10-C12-F13 171°; C10-C16-N17-O18 -65°; C16-N17-O18-H32 -124°,0.000
2,N4-C5-N6-H23 155°; C9-C10-C12-F13 58°; C10-C16-N17-O18 95°; C16-N17-O18-H32 -112°,0.017
3,N4-C5-N6-H23 154°; C9-C10-C12-F13 174°; C10-C16-N17-O18 -86°; C16-N17-O18-H32 127°,0.028
4,N4-C5-N6-H23 -155°; C9-C10-C12-F13 174°; C10-C16-N17-O18 176°; C16-N17-O18-H32 -124°,0.053

## C[C@H]1c2ncc(/N=N/C3CCCC3)nc2S[C@H]1Br

conformer,shape,relative energy (eV)
1,C5-C6-N7-N8 31°; N7-N8-C9-C10 -118°,0.000
2,C5-C6-N7-N8 -29°; N7-N8-C9-C10 118°,0.003
3,C5-C6-N7-N8 -25°; N7-N8-C9-C10 -114°,0.006
4,C5-C6-N7-N8 31°; N7-N8-C9-C10 123°,0.015

## C[C@H]1c2ncc(/N=N/C3CCCC3)nc2S[C@@H]1Br

conformer,shape,relative energy (eV)
1,C5-C6-N7-N8 -37°; N7-N8-C9-C10 -122°,0.000
2,C5-C6-N7-N8 -26°; N7-N8-C9-C10 131°,0.015
3,C5-C6-N7-N8 -150°; N7-N8-C9-C10 129°,0.036
4,C5-C6-N7-N8 32°; N7-N8-C9-C10 129°,0.049
5,C5-C6-N7-N8 -35°; N7-N8-C9-C10 -130°,0.067